## Calculated proton affinities (isolated molecules, 298.15 K, machine-learned potential, ±2 kJ/mol)

### NCC(=O)SCB(O)O

ion formed: atom; proton affinity (kJ/mol)
[NH3+]CC(=O)SCB(O)O: N; 910
NCC(=[OH+])SCB(O)O: O; 890
NCC(=O)[SH+]CB(O)O: S; 809

### NCSC(=O)CC(=O)O

[NH3+]CSC(=O)CC(=O)O: N; 914